Conformers, calculated (gas phase, atoms numbered as in the SMILES, hydrogens last, from a machine-learned potential, ±0.004 eV)

**C[Si](C)(C)[C@@H]([C@H]1CCCCC[C@@H]1Cl)n1ccnc1**

conformer: shape | ΔE (eV)
- 1: C1-Si2-C5-C6 55°; Si2-C5-C6-C7 69°; Si2-C5-N14-C15 -63° | 0.000
- 2: C1-Si2-C5-C6 -176°; Si2-C5-C6-C7 82°; Si2-C5-N14-C15 138° | 0.029
- 3: C1-Si2-C5-C6 -175°; Si2-C5-C6-C7 83°; Si2-C5-N14-C15 -46° | 0.034
- 4: C1-Si2-C5-C6 -173°; Si2-C5-C6-C7 175°; Si2-C5-N14-C15 -71° | 0.103
- 5: C1-Si2-C5-C6 -158°; Si2-C5-C6-C7 171°; Si2-C5-N14-C15 110° | 0.168

**O[C@@H](Br)/C=C/c1ccc(C(F)(F)F)cc1**

- 1: H16-O1-C2-Br3 61°; O1-C2-C4-C5 -2°; C4-C5-C6-C7 15°; C8-C9-C10-F11 14° | 0.000
- 2: H16-O1-C2-Br3 -65°; O1-C2-C4-C5 7°; C4-C5-C6-C7 20°; C8-C9-C10-F11 95° | 0.012
- 3: H16-O1-C2-Br3 59°; O1-C2-C4-C5 132°; C4-C5-C6-C7 170°; C8-C9-C10-F11 2° | 0.014
- 4: H16-O1-C2-Br3 -69°; O1-C2-C4-C5 123°; C4-C5-C6-C7 -13°; C8-C9-C10-F11 -167° | 0.041
- 5: H16-O1-C2-Br3 -68°; O1-C2-C4-C5 121°; C4-C5-C6-C7 -21°; C8-C9-C10-F11 -132° | 0.044

**O[C@@H](Br)/C=C\c1ccc(C(F)(F)F)cc1**

- 1: H16-O1-C2-Br3 63°; O1-C2-C4-C5 138°; C4-C5-C6-C7 40°; C8-C9-C10-F11 171° | 0.000
- 2: H16-O1-C2-Br3 -72°; O1-C2-C4-C5 103°; C4-C5-C6-C7 141°; C8-C9-C10-F11 7° | 0.055
- 3: H16-O1-C2-Br3 -77°; O1-C2-C4-C5 -25°; C4-C5-C6-C7 133°; C8-C9-C10-F11 -178° | 0.079
- 4: H16-O1-C2-Br3 -78°; O1-C2-C4-C5 -25°; C4-C5-C6-C7 -50°; C8-C9-C10-F11 -170° | 0.081
- 5: H16-O1-C2-Br3 -74°; O1-C2-C4-C5 -10°; C4-C5-C6-C7 73°; C8-C9-C10-F11 142° | 0.150

**Nc1nc(=O)[nH]cc1CO**

- 1: H11-N1-C2-N3 -157°; C7-C8-C9-O10 125°; C8-C9-O10-H17 -58°; hydrogen bond N1-H···O10 2.18 Å | 0.000
- 2: H11-N1-C2-N3 154°; C7-C8-C9-O10 -124°; C8-C9-O10-H17 -178°; hydrogen bond N1-H···O10 2.15 Å | 0.048
- 3: H11-N1-C2-N3 152°; C7-C8-C9-O10 106°; C8-C9-O10-H17 47° | 0.139
- 4: H11-N1-C2-N3 159°; C7-C8-C9-O10 -1°; C8-C9-O10-H17 176° | 0.157
- 5: H11-N1-C2-N3 -11°; C7-C8-C9-O10 -9°; C8-C9-O10-H17 -74° | 0.166